# Electron affinities of radicals (calculated, gas phase, 298.15 K, ±0.5 kcal/mol)

{"radical": "COCC([NH])(O)[SiH3]", "anion": "COCC([NH-])(O)[SiH3]", "electron_affinity_kcal_per_mol": 37.0}
{"radical": "[NH]C1CCC([N+](=O)[O-])C1", "anion": "[NH-]C1CCC([N+](=O)[O-])C1", "electron_affinity_kcal_per_mol": 32.7}
{"radical": "[CH2]C(=O)NC=CC=C=O", "anion": "[CH2-]C(=O)NC=CC=C=O", "electron_affinity_kcal_per_mol": 47.1}
{"radical": "CC(=O)[N]C=CC=C=O", "anion": "CC(=O)[N-]C=CC=C=O", "electron_affinity_kcal_per_mol": 54.4}
{"radical": "OCC1CC([S])CO1", "anion": "OCC1CC([S-])CO1", "electron_affinity_kcal_per_mol": 59.2}
{"radical": "[O]CCC=C=O", "anion": "O=C=CCC[O-]", "electron_affinity_kcal_per_mol": 51.2}